Geometry and vibrations (computed, gas phase, Å, at the energy minimum)

CS[N@]1C[C@H]1[SiH3], C3H9NSSi:

15
CS[N@]1C[C@H]1[SiH3]
C 1.0901 -1.4826 1.8175
S 1.6668 0.1145 1.2555
N 0.8329 0.1218 -0.2596
C 0.7184 1.4728 -0.8054
C -0.4925 0.8163 -0.2400
Si -1.7515 -0.0001 -1.3383
H 1.3574 -2.2487 1.0945
H 0.0138 -1.4728 1.9758
H 1.5908 -1.6819 2.7629
H 0.8566 1.5411 -1.8754
H 1.1537 2.2762 -0.2243
H -0.7896 1.1932 0.7340
H -1.1178 -0.2884 -2.6376
H -2.9101 0.8935 -1.5408
H -2.2189 -1.2553 -0.7188

Vibrational wavenumbers, cm⁻¹: 53, 104, 133, 161, 195, 257, 316, 392, 576, 610, 704, 740, 748, 821, 937, 942, 960, 966, 973, 982, 991, 1086, 1133, 1159, 1226, 1327, 1352, 1463, 1490, 1504, 2250, 2255, 2267, 3044, 3117, 3121, 3136, 3148, 3211
Zero-point energy: 71.3 kcal/mol
Entropy at 298.15 K (vibrations below 60 cm^-1 counted as 60): 380.8 J/(mol K)
Rotational constants (GHz): 4.480, 1.324, 1.090

CS[N@]1C[C@@H]1[SiH3], C3H9NSSi:

15
CS[N@]1C[C@@H]1[SiH3]
C -0.9005 2.2385 -0.3565
S 0.2452 1.1105 -1.1396
N 1.0168 0.5576 0.3087
C 1.8554 -0.6141 0.0705
C 0.5593 -0.7836 0.7861
Si -0.8842 -1.6671 -0.0090
H -1.6048 1.6978 0.2719
H -0.3507 2.9686 0.2312
H -1.4418 2.7413 -1.1558
H 2.7821 -0.6203 0.6258
H 1.9181 -0.9865 -0.9455
H 0.6267 -0.8500 1.8667
H -0.5846 -2.1082 -1.3817
H -1.1425 -2.8614 0.8238
H -2.0945 -0.8232 0.0034

Vibrational wavenumbers, cm⁻¹: 79, 146, 172, 180, 215, 258, 362, 412, 573, 622, 662, 724, 748, 825, 932, 939, 953, 972, 976, 985, 992, 1084, 1127, 1169, 1245, 1317, 1351, 1463, 1489, 1507, 2240, 2255, 2270, 3045, 3113, 3130, 3138, 3150, 3212
Zero-point energy: 71.5 kcal/mol
Entropy at 298.15 K (vibrations below 60 cm^-1 counted as 60): 370.0 J/(mol K)
Rotational constants (GHz): 3.315, 1.798, 1.398